Bond dissociation enthalpies of COC(=O)CSSCCN, calculated (gas phase, 298.15 K, machine-learned potential, ±0.5 kcal/mol)

bond	radicals formed	bond dissociation enthalpy (kcal/mol)
C-O	[CH3] + NCCSSCC([O])=O	87.2
C-O	C[O] + NCCSSC[C]=O	99.3
C-C	CO[C]=O + [CH2]SSCCN	86.4
C-S	[CH2]C(=O)OC + NCCS[S]	53.9
S-S	COC(=O)C[S] + NCC[S]	66.9
C-S	COC(=O)CS[S] + [CH2]CN	62.5
C-C	[CH2]SSCC(=O)OC + [CH2]N	79.3
C-N	[CH2]CSSCC(=O)OC + [NH2]	85.6
C-H	[CH2]OC(=O)CSSCCN + [H]	99.9
C-H	COC(=O)[CH]SSCCN + [H]	89.1
C-H	COC(=O)CSS[CH]CN + [H]	93.6
C-H	COC(=O)CSSC[CH]N + [H]	89.9
N-H	COC(=O)CSSCC[NH] + [H]	100.6